Computed weakest bonds of unstable molecules (isolated molecules, 298.15 K, ±0.6 kcal/mol)

| molecule | weakest bond | bond dissociation enthalpy (kcal/mol) |
| --- | --- | --- |
| CC(=O)Nc1cccnc1O[N+](=O)[O-] | N-O | 11.9 |
| O=C1CC([N+](=O)[O-])CCN1[N+](=O)[O-] | N-N | 44.8 |